Distorted molecules, calculated positions (bohr), displacements from the relaxed shape (bohr), forces (hartree/bohr, ±0.00018) and work on the way back, half of force times distance (hartree). Atoms in the order of the SMILES, hydrogens last

O=C(CC1CCC1)/N=C/C1CC1:

Positions:
O1 -3.233 1.286 0.489
C2 -0.643 1.223 0.754
C3 1.257 2.292 -0.716
C4 0.178 3.089 -3.613
C5 -0.291 0.956 -5.437
C6 0.737 2.670 -7.572
C7 2.052 4.101 -5.634
N8 0.317 -0.153 3.272
C9 -1.064 -1.740 3.722
C10 -0.269 -2.849 6.310
C11 -0.639 -5.762 6.416
C12 -2.076 -4.458 7.592
H13 2.825 0.992 -0.908
H14 2.249 3.831 0.201
H15 -0.570 4.499 -3.174
H16 0.103 -0.794 -5.103
H17 -2.365 0.794 -5.399
H18 1.892 1.794 -9.174
H19 -0.627 4.185 -8.167
H20 3.104 6.061 -5.524
H21 4.052 3.096 -5.335
H22 -2.256 -2.385 2.283
H23 1.583 -1.609 7.285
H24 -0.856 -7.001 4.569
H25 1.080 -6.869 7.250
H26 -2.310 -3.923 9.622
H27 -4.607 -4.251 6.743

Displacements:
O1 -0.301 -0.115 0.296
C2 0.066 -0.105 0.037
C3 -0.086 -0.112 0.220
C4 -0.241 -0.080 -0.093
C5 0.103 -0.130 -0.039
C6 -0.086 0.008 -0.040
C7 -0.332 0.051 -0.141
N8 0.103 -0.476 0.245
C9 -0.189 -0.051 -0.060
C10 -0.023 0.055 0.132
C11 -0.245 -0.005 0.108
C12 0.298 -0.246 0.017
H13 -0.032 -0.010 0.162
H14 0.092 -0.172 0.113
H15 0.522 -0.060 0.172
H16 -0.564 -0.144 -0.045
H17 0.030 0.151 0.120
H18 0.047 0.133 -0.167
H19 -0.075 0.265 0.236
H20 0.406 -0.009 0.187
H21 -0.142 -0.019 -0.150
H22 0.103 0.195 -0.361
H23 0.392 0.360 0.003
H24 0.042 -0.259 -0.025
H25 0.077 -0.181 -0.216
H26 0.043 0.148 0.015
H27 -0.381 -0.113 0.025

Forces:
O1 0.1530 0.0011 0.0019
C2 -0.1552 -0.0397 0.0761
C3 0.0301 0.0272 -0.0905
C4 0.2101 -0.1946 0.0054
C5 -0.1141 0.1202 -0.0252
C6 -0.0103 -0.0011 -0.0506
C7 0.1484 0.0070 0.0680
N8 0.1322 0.2541 -0.1376
C9 -0.0777 -0.1887 0.1236
C10 0.0269 0.0189 -0.0389
C11 0.2807 -0.2369 -0.1845
C12 -0.3236 0.2108 0.1865
H13 0.0014 -0.0126 -0.0021
H14 -0.0084 0.0111 0.0052
H15 -0.1720 0.2018 0.0533
H16 0.0555 -0.1000 0.0218
H17 -0.0030 -0.0031 -0.0168
H18 -0.0210 0.0165 0.0201
H19 -0.0049 -0.0330 -0.0129
H20 -0.0456 -0.0215 -0.0152
H21 -0.0366 0.0046 0.0004
H22 -0.0404 -0.0241 -0.0016
H23 -0.0642 -0.0479 -0.0286
H24 -0.0117 0.0368 0.0345
H25 -0.0324 0.0236 -0.0014
H26 0.0070 -0.0261 -0.0142
H27 0.0756 -0.0043 0.0231

Work:
O1 0.0228
C2 0.0016
C3 0.0128
C4 0.0178
C5 0.0132
C6 -0.0015
C7 0.0292
N8 0.0705
C9 -0.0084
C10 0.0024
C11 0.0438
C12 0.0726
H13 0.0001
H14 0.0010
H15 0.0464
H16 0.0089
H17 0.0013
H18 0.0011
H19 0.0057
H20 0.0106
H21 -0.0025
H22 0.0041
H23 0.0212
H24 0.0054
H25 0.0032
H26 0.0019
H27 0.0139

Sum of the work: 0.3992 hartree. Energy above the relaxed shape: 0.4139 hartree

C=C[C@H](C[C@@H](C=C)[S@](C)=O)C(C)C:

Positions:
C1 -3.203 1.982 -3.034
C2 -1.495 2.415 -1.298
C3 0.957 1.278 -1.198
C4 1.198 -0.302 1.348
C5 -0.645 -2.330 1.873
C6 -0.261 -4.457 -0.041
C7 -1.899 -5.287 -1.652
S8 -0.544 -3.486 4.966
C9 -3.350 -5.148 4.930
O10 -0.824 -1.214 6.637
C11 3.106 2.993 -1.567
C12 3.110 3.972 -4.295
C13 3.298 5.177 0.343
H14 -2.958 0.847 -4.524
H15 -5.019 3.000 -3.172
H16 -2.005 3.726 0.267
H17 0.837 -0.302 -2.639
H18 3.160 -0.927 1.686
H19 0.856 1.086 3.022
H20 -2.631 -1.523 1.531
H21 1.563 -5.376 -0.192
H22 -3.961 -4.616 -1.942
H23 -1.521 -6.837 -3.031
H24 -3.769 -5.979 6.958
H25 -4.868 -3.886 4.547
H26 -3.343 -6.727 3.627
H27 4.790 1.806 -1.266
H28 3.117 2.453 -5.629
H29 4.801 5.244 -4.596
H30 1.642 5.125 -4.473
H31 4.964 6.323 0.074
H32 1.810 6.325 0.108
H33 3.225 4.587 2.456

Displacements:
C1 0.073 -0.112 0.037
C2 0.083 -0.066 -0.047
C3 0.025 0.104 -0.106
C4 0.015 -0.086 -0.087
C5 0.097 0.018 0.159
C6 0.022 0.018 0.038
C7 0.084 0.040 0.078
S8 -0.042 0.008 -0.011
C9 0.072 0.069 -0.077
O10 0.064 0.051 -0.001
C11 -0.069 0.008 -0.043
C12 -0.058 -0.028 -0.077
C13 0.020 0.016 -0.022
H14 -0.046 0.075 0.066
H15 0.042 -0.087 -0.078
H16 0.012 -0.080 0.011
H17 -0.162 -0.072 -0.028
H18 0.070 0.074 0.088
H19 -0.066 -0.004 0.014
H20 0.027 0.084 0.022
H21 -0.021 -0.052 -0.178
H22 -0.112 -0.120 -0.091
H23 0.024 0.021 -0.022
H24 -0.162 0.053 0.075
H25 0.086 0.004 -0.107
H26 0.027 -0.030 0.045
H27 -0.093 -0.037 0.008
H28 -0.007 -0.012 -0.037
H29 -0.049 0.110 -0.020
H30 0.127 -0.061 0.074
H31 -0.007 0.033 0.031
H32 0.157 -0.081 -0.035
H33 -0.098 0.085 0.142

Forces:
C1 -0.0471 0.0485 0.0211
C2 -0.0280 0.0374 0.0338
C3 -0.0089 -0.0861 0.0182
C4 0.0194 0.0644 0.0451
C5 -0.0448 -0.0116 -0.0646
C6 0.0243 0.0109 0.0311
C7 -0.0788 -0.0227 -0.0583
S8 0.0382 0.0139 0.0325
C9 -0.0309 -0.0344 0.0491
O10 -0.0053 -0.0126 -0.0061
C11 0.0450 0.0058 -0.0011
C12 0.0841 -0.0134 0.0282
C13 0.0347 -0.0501 0.0389
H14 0.0178 -0.0473 -0.0534
H15 0.0110 -0.0049 0.0112
H16 0.0051 -0.0075 -0.0119
H17 0.0137 0.0202 0.0039
H18 -0.0053 -0.0014 -0.0085
H19 0.0083 -0.0167 -0.0272
H20 0.0236 -0.0110 0.0070
H21 0.0059 0.0053 0.0094
H22 0.0378 -0.0041 0.0144
H23 0.0055 0.0147 0.0152
H24 0.0153 0.0181 -0.0394
H25 -0.0138 0.0110 -0.0065
H26 0.0039 0.0003 -0.0040
H27 -0.0007 0.0038 -0.0044
H28 -0.0014 -0.0063 -0.0089
H29 -0.0135 -0.0185 0.0010
H30 -0.0697 0.0453 -0.0164
H31 0.0080 -0.0018 -0.0025
H32 -0.0582 0.0466 -0.0090
H33 0.0047 0.0041 -0.0379

Work:
C1 0.0040
C2 0.0032
C3 0.0056
C4 0.0046
C5 0.0074
C6 -0.0010
C7 0.0060
S8 0.0009
C9 0.0042
O10 0.0005
C11 0.0015
C12 0.0033
C13 0.0005
H14 0.0039
H15 0.0000
H16 -0.0003
H17 0.0019
H18 0.0006
H19 0.0004
H20 0.0001
H21 0.0010
H22 0.0025
H23 -0.0001
H24 0.0022
H25 0.0002
H26 0.0000
H27 0.0001
H28 -0.0002
H29 0.0007
H30 0.0064
H31 0.0001
H32 0.0063
H33 0.0027

Sum of the work: 0.0696 hartree. Energy above the relaxed shape: 0.0685 hartree

C=C[C@H](CCl)O/C=C\C(C)(C)C:

Positions:
C1 5.037 -3.455 -5.181
C2 4.720 -1.796 -3.019
C3 3.017 0.495 -2.800
C4 4.982 2.814 -2.036
Cl5 6.666 3.611 -4.729
O6 1.301 0.105 -0.934
C7 -0.483 -1.302 -1.054
C8 -2.354 -1.619 0.123
C9 -2.964 0.114 2.308
C10 -5.720 -0.828 3.660
C11 -3.243 3.002 1.621
C12 -1.157 -0.296 4.504
H13 3.799 -2.854 -6.839
H14 5.937 -5.111 -4.989
H15 5.534 -2.523 -1.579
H16 2.303 0.844 -4.729
H17 5.781 2.586 -0.359
H18 3.568 4.420 -1.852
H19 -0.475 -2.500 -2.834
H20 -3.883 -2.842 -0.335
H21 -5.882 -2.675 4.266
H22 -6.197 0.485 5.136
H23 -7.304 -0.608 2.244
H24 -4.031 4.112 3.194
H25 -4.820 3.136 0.269
H26 -1.613 3.534 0.696
H27 0.662 0.221 3.939
H28 -1.019 -2.035 4.950
H29 -1.607 0.959 6.015

Displacements:
C1 0.219 -0.096 -0.080
C2 0.049 0.140 0.014
C3 -0.124 0.061 0.080
C4 0.270 0.077 0.167
Cl5 -0.220 0.154 -0.070
O6 -0.028 -0.194 -0.056
C7 0.115 0.074 0.227
C8 0.279 -0.127 -0.077
C9 0.242 -0.024 -0.170
C10 0.023 -0.139 0.080
C11 0.138 0.080 -0.082
C12 0.000 -0.121 0.007
H13 -0.021 -0.012 -0.031
H14 -0.020 -0.059 0.161
H15 -0.144 -0.066 -0.253
H16 0.131 0.071 -0.053
H17 -0.006 0.189 0.127
H18 0.074 0.054 0.092
H19 -0.125 0.135 0.042
H20 0.117 0.080 -0.014
H21 -0.198 -0.011 0.102
H22 0.025 0.030 -0.091
H23 -0.052 -0.136 0.053
H24 -0.201 0.025 -0.151
H25 0.038 -0.057 -0.025
H26 -0.014 -0.040 -0.212
H27 -0.021 -0.168 0.165
H28 0.019 0.103 -0.164
H29 -0.007 -0.032 -0.125

Forces:
C1 -0.0852 0.1393 0.0399
C2 -0.0439 -0.0313 -0.1640
C3 0.0870 -0.0077 -0.0269
C4 -0.1369 0.0184 -0.0785
Cl5 0.0185 -0.0025 -0.0017
O6 0.1204 0.1418 0.0636
C7 0.0647 -0.1255 -0.2280
C8 -0.2111 0.0137 0.1677
C9 -0.0608 -0.0121 0.0547
C10 0.0072 0.0620 -0.0681
C11 -0.0598 -0.0485 0.0090
C12 -0.0102 0.1184 -0.0450
H13 0.0271 -0.0185 0.0165
H14 0.0343 -0.0546 0.0000
H15 0.0553 -0.0346 0.1106
H16 -0.0089 0.0070 0.0121
H17 0.0508 -0.0170 0.0646
H18 0.0201 -0.0144 0.0052
H19 0.0084 0.0041 0.0129
H20 0.0015 -0.0119 -0.0108
H21 0.0113 -0.0406 0.0152
H22 0.0025 0.0035 0.0105
H23 0.0162 -0.0002 0.0089
H24 0.0211 -0.0015 0.0001
H25 0.0068 -0.0022 -0.0036
H26 0.0361 0.0254 -0.0100
H27 0.0347 0.0123 -0.0109
H28 0.0000 -0.1255 0.0395
H29 -0.0072 0.0026 0.0165

Work:
C1 0.0176
C2 0.0044
C3 0.0067
C4 0.0243
Cl5 0.0022
O6 0.0172
C7 0.0268
C8 0.0368
C9 0.0119
C10 0.0070
C11 0.0064
C12 0.0073
H13 0.0004
H14 -0.0013
H15 0.0168
H16 0.0007
H17 -0.0023
H18 -0.0006
H19 0.0000
H20 0.0003
H21 0.0001
H22 0.0004
H23 0.0002
H24 0.0021
H25 -0.0002
H26 -0.0003
H27 0.0023
H28 0.0097
H29 0.0010

Sum of the work: 0.1979 hartree. Energy above the relaxed shape: 0.1928 hartree

OB(O)/C=C\[C@H](O)Br:

Positions:
O1 2.034 1.120 -5.102
B2 0.741 0.623 -2.922
O3 -1.739 -0.026 -3.147
C4 2.053 0.795 -0.284
C5 1.100 0.172 1.978
C6 -1.489 -0.794 2.455
O7 -2.384 0.282 4.656
Br8 -1.223 -4.545 2.863
H9 3.769 1.548 -4.837
H10 -2.254 -0.084 -4.885
H11 3.995 1.459 -0.254
H12 2.226 0.345 3.682
H13 -2.655 -0.618 0.988
H14 -4.082 -0.291 4.936

Displacements:
O1 0.000 0.000 0.000
B2 0.000 0.000 0.000
O3 0.000 0.000 0.000
C4 0.000 0.000 0.000
C5 0.000 0.000 0.000
C6 0.000 0.000 0.000
O7 0.000 0.000 0.000
Br8 0.000 0.000 0.000
H9 0.000 0.000 0.000
H10 0.000 0.000 0.000
H11 0.000 0.000 0.000
H12 0.000 0.000 0.000
H13 0.101 -0.014 0.129
H14 0.000 0.000 0.000

Forces:
O1 -0.0008 -0.0002 0.0000
B2 0.0002 -0.0001 -0.0003
O3 -0.0001 -0.0001 0.0013
C4 -0.0005 0.0001 -0.0005
C5 0.0012 0.0000 0.0014
C6 0.0467 -0.0064 0.0556
O7 0.0002 0.0008 0.0011
Br8 0.0000 -0.0004 0.0000
H9 0.0007 0.0002 0.0001
H10 -0.0001 0.0001 -0.0002
H11 0.0002 0.0000 0.0002
H12 0.0000 0.0000 -0.0002
H13 -0.0471 0.0061 -0.0586
H14 -0.0006 0.0000 0.0001

Work:
O1 0.0000
B2 0.0000
O3 0.0000
C4 0.0000
C5 0.0000
C6 0.0000
O7 0.0000
Br8 0.0000
H9 0.0000
H10 0.0000
H11 0.0000
H12 0.0000
H13 0.0062
H14 0.0000

Sum of the work: 0.0062 hartree. Energy above the relaxed shape: 0.0057 hartree

O=C(CO)C(=O)C(F)(F)F:

Positions:
O1 -2.428 0.957 1.410
C2 -0.550 -0.082 0.711
C3 0.753 -1.731 2.962
O4 -0.650 -1.579 5.290
C5 0.876 0.044 -1.644
O6 2.741 -1.131 -2.092
C7 -0.432 1.741 -3.684
F8 0.997 1.711 -5.732
F9 -0.418 4.141 -2.931
F10 -2.630 1.071 -4.313
H11 0.705 -3.683 2.172
H12 2.738 -1.013 3.099
H13 -2.096 -0.399 4.789

Displacements:
O1 -0.077 -0.214 0.113
C2 -0.095 -0.042 -0.196
C3 0.024 -0.028 0.081
O4 -0.003 0.057 0.160
C5 0.007 -0.004 0.013
O6 -0.012 0.016 -0.027
C7 -0.109 -0.007 0.027
F8 -0.014 0.083 0.086
F9 -0.039 0.006 -0.001
F10 0.039 0.075 -0.111
H11 -0.136 -0.058 0.044
H12 0.062 0.057 -0.076
H13 -0.039 0.112 -0.077

Forces:
O1 -0.0257 0.0238 -0.0289
C2 0.0296 -0.0432 0.1124
C3 -0.0059 0.0022 -0.0244
O4 -0.0142 0.0304 -0.0485
C5 -0.0302 0.0171 -0.0418
O6 0.0100 -0.0042 0.0049
C7 0.0693 0.0204 -0.0014
F8 0.0107 -0.0067 -0.0148
F9 -0.0076 0.0065 0.0138
F10 -0.0568 -0.0197 -0.0033
H11 0.0074 0.0090 0.0118
H12 -0.0156 -0.0103 0.0052
H13 0.0290 -0.0254 0.0150

Work:
O1 0.0032
C2 0.0115
C3 0.0011
O4 0.0030
C5 0.0004
O6 0.0002
C7 0.0039
F8 0.0010
F9 -0.0002
F10 0.0017
H11 0.0005
H12 0.0010
H13 0.0026

Sum of the work: 0.0298 hartree. Energy above the relaxed shape: 0.0304 hartree